Calculated bond dissociation enthalpy by substituent (gas phase, 298.15 K, ±0.5 kcal/mol):

substituent: molecule | product | bond dissociation enthalpy (kcal/mol)
amino: C=CCOC(=O)CN | C=CCOC(=O)[CH]N + [H] | 80.8
dimethylamino: C=CCOC(=O)CN(C)C | C=CCOC(=O)[CH]N(C)C + [H] | 81.2
4-fluorophenyl: C=CCOC(=O)Cc1ccc(F)cc1 | C=CCOC(=O)[CH]c1ccc(F)cc1 + [H] | 84.1
acetamido: C=CCOC(=O)CNC(C)=O | C=CCOC(=O)[CH]NC(C)=O + [H] | 84.2
4-chlorophenyl: C=CCOC(=O)Cc1ccc(Cl)cc1 | C=CCOC(=O)[CH]c1ccc(Cl)cc1 + [H] | 84.6
hydroxy: C=CCOC(=O)CO | C=CCOC(=O)[CH]O + [H] | 84.8
chloro: C=CCOC(=O)CCl | C=CCOC(=O)[CH]Cl + [H] | 91.5
bromo: C=CCOC(=O)CBr | C=CCOC(=O)[CH]Br + [H] | 93.2
benzyl: C=CCOC(=O)CCc1ccccc1 | C=CCOC(=O)[CH]Cc1ccccc1 + [H] | 94.3
isopropyl: C=CCOC(=O)CC(C)C | C=CCOC(=O)[CH]C(C)C + [H] | 94.5
tert-butyl: C=CCOC(=O)CC(C)(C)C | C=CCOC(=O)[CH]C(C)(C)C + [H] | 95.0
methylsulfonyloxy: C=CCOC(=O)COS(C)(=O)=O | C=CCOC(=O)[CH]OS(C)(=O)=O + [H] | 95.7

acetoxy: CC(=O)OC(O)C(=O)OC[N+](=O)[O-] | CC(=O)OC(O)C([O])=O + [CH2][N+](=O)[O-] | 87.9
aminomethyl: NCC(O)C(=O)OC[N+](=O)[O-] | NCC(O)C([O])=O + [CH2][N+](=O)[O-] | 88.0
acetamido: CC(=O)NC(O)C(=O)OC[N+](=O)[O-] | CC(=O)NC(O)C([O])=O + [CH2][N+](=O)[O-] | 88.5
carboxy: O=C(O)C(O)C(=O)OC[N+](=O)[O-] | [O]C(=O)C(O)C(=O)O + [CH2][N+](=O)[O-] | 88.7
carbamoyl: NC(=O)C(O)C(=O)OC[N+](=O)[O-] | NC(=O)C(O)C([O])=O + [CH2][N+](=O)[O-] | 88.8
methoxycarbonyl: COC(=O)C(O)C(=O)OC[N+](=O)[O-] | COC(=O)C(O)C([O])=O + [CH2][N+](=O)[O-] | 89.1
methyl: CC(O)C(=O)OC[N+](=O)[O-] | CC(O)C([O])=O + [CH2][N+](=O)[O-] | 89.1
ethyl: CCC(O)C(=O)OC[N+](=O)[O-] | CCC(O)C([O])=O + [CH2][N+](=O)[O-] | 89.2
isopropyl: CC(C)C(O)C(=O)OC[N+](=O)[O-] | CC(C)C(O)C([O])=O + [CH2][N+](=O)[O-] | 89.3
vinyl: C=CC(O)C(=O)OC[N+](=O)[O-] | C=CC(O)C([O])=O + [CH2][N+](=O)[O-] | 89.4
H: O=C(CO)OC[N+](=O)[O-] | [O]C(=O)CO + [CH2][N+](=O)[O-] | 89.6
trifluoromethyl: O=C(OC[N+](=O)[O-])C(O)C(F)(F)F | [O]C(=O)C(O)C(F)(F)F + [CH2][N+](=O)[O-] | 89.7